**Vibrations (calculated, gas phase, harmonic)**

**NCC(=O)Nc1cccc(F)c1, C8H9FN2O**

Vibrational wavenumbers, cm⁻¹: 38, 71, 98, 127, 213, 232, 241, 265, 325, 442, 461, 484, 524, 534, 579, 624, 671, 693, 747, 783, 788, 866, 883, 912, 934, 967, 980, 999, 1019, 1093, 1105, 1166, 1179, 1189, 1254, 1290, 1310, 1335, 1351, 1390, 1480, 1491, 1520, 1581, 1649, 1663, 1668, 1758, 3057, 3108, 3180, 3201, 3224, 3254, 3531, 3544, 3619
Zero-point energy: 4.506 eV
Entropy at 298.15 K (vibrations below 60 cm^-1 counted as 60): 431.5 J/(mol K)
Rotational constants (GHz): 2.006, 0.509, 0.408

**NCCC(=O)Nc1cccc(C(F)(F)F)c1, C10H11F3N2O**

Vibrational wavenumbers, cm⁻¹: 7, 28, 60, 74, 85, 130, 165, 195, 228, 260, 279, 308, 331, 351, 369, 432, 456, 472, 520, 535, 588, 633, 653, 668, 706, 712, 776, 809, 829, 858, 885, 900, 918, 936, 946, 999, 1008, 1015, 1038, 1096, 1099, 1119, 1157, 1176, 1189, 1208, 1243, 1274, 1305, 1321, 1342, 1349, 1368, 1383, 1428, 1467, 1469, 1520, 1534, 1615, 1653, 1660, 1667, 1753, 3023, 3036, 3086, 3124, 3194, 3195, 3215, 3255, 3406, 3503, 3589
Zero-point energy: 5.652 eV
Entropy at 298.15 K (vibrations below 60 cm^-1 counted as 60): 511.6 J/(mol K)
Rotational constants (GHz): 0.944, 0.261, 0.214

**NCCC(=O)Nc1cccc(F)c1, C9H11FN2O**

Vibrational wavenumbers, cm⁻¹: 32, 65, 76, 110, 185, 195, 240, 267, 306, 327, 339, 448, 460, 469, 520, 524, 612, 635, 690, 696, 774, 784, 823, 860, 883, 897, 911, 940, 979, 980, 996, 1018, 1037, 1100, 1102, 1155, 1167, 1189, 1262, 1288, 1304, 1316, 1321, 1357, 1381, 1428, 1468, 1487, 1520, 1524, 1606, 1656, 1662, 1662, 1752, 3021, 3036, 3085, 3124, 3180, 3202, 3224, 3259, 3422, 3502, 3588
Zero-point energy: 5.296 eV
Entropy at 298.15 K (vibrations below 60 cm^-1 counted as 60): 452.7 J/(mol K)
Rotational constants (GHz): 1.634, 0.425, 0.342

**NCCC(=O)Nc1cccc([N+](=O)[O-])c1, C9H11N3O3**

Vibrational wavenumbers, cm⁻¹: 29, 42, 66, 75, 92, 169, 183, 200, 240, 268, 303, 323, 364, 416, 435, 466, 508, 549, 550, 634, 678, 689, 724, 753, 813, 825, 839, 869, 890, 907, 931, 946, 949, 1002, 1011, 1015, 1040, 1099, 1105, 1120, 1157, 1184, 1250, 1279, 1305, 1322, 1332, 1352, 1383, 1386, 1427, 1463, 1469, 1519, 1525, 1589, 1605, 1649, 1659, 1673, 1755, 3025, 3037, 3087, 3126, 3201, 3216, 3243, 3254, 3395, 3504, 3590
Zero-point energy: 5.584 eV
Entropy at 298.15 K (vibrations below 60 cm^-1 counted as 60): 491.7 J/(mol K)
Rotational constants (GHz): 1.103, 0.316, 0.249

**NCc1cccc(NC(=O)CBr)c1, C9H11BrN2O**

Vibrational wavenumbers, cm⁻¹: 22, 48, 52, 74, 79, 148, 180, 227, 256, 273, 338, 374, 429, 451, 475, 532, 562, 608, 642, 666, 707, 717, 788, 803, 856, 895, 902, 921, 928, 987, 1001, 1015, 1032, 1072, 1118, 1178, 1181, 1185, 1194, 1250, 1261, 1270, 1319, 1344, 1355, 1425, 1451, 1464, 1512, 1530, 1596, 1643, 1657, 1665, 1741, 2997, 3055, 3118, 3175, 3178, 3186, 3198, 3256, 3504, 3586, 3594
Zero-point energy: 5.223 eV
Entropy at 298.15 K (vibrations below 60 cm^-1 counted as 60): 487.5 J/(mol K)
Rotational constants (GHz): 0.944, 0.270, 0.211